# Conformers of C=CC[C@H]1C=C[C@@H](S)C=C1 (calculated, gas phase, atoms numbered as in the SMILES, hydrogens last, ±0.1 kcal/mol)

conformer,shape,ΔE (kcal/mol)
1,C1-C2-C3-C4 116°; C2-C3-C4-C5 -66°; C6-C7-S8-H20 57°,0.00
2,C1-C2-C3-C4 117°; C2-C3-C4-C5 170°; C6-C7-S8-H20 63°,0.32
3,C1-C2-C3-C4 115°; C2-C3-C4-C5 62°; C6-C7-S8-H20 64°,0.81
4,C1-C2-C3-C4 10°; C2-C3-C4-C5 69°; C6-C7-S8-H20 62°,1.44
5,C1-C2-C3-C4 117°; C2-C3-C4-C5 171°; C6-C7-S8-H20 -166°,1.74